Conformers, computed (isolated molecules, atoms numbered as in the SMILES, hydrogens last, from a machine-learned potential, ±0.004 eV):

NC(=O)c1c(N)cc([C@H](O)n2nc(C(F)(F)F)cc2F)cc1S:

conformer	shape	energy above the lowest (eV)
1	H24-N1-C2-O3 -2°; N1-C2-C4-C5 138°; C4-C5-N6-H26 166°; C7-C8-C9-O10 -7°; C8-C9-O10-H30 170°; hydrogen bond N6-H···O3 1.97 Å	0.000
2	H24-N1-C2-O3 172°; N1-C2-C4-C5 -136°; C4-C5-N6-H26 -26°; C7-C8-C9-O10 -5°; C8-C9-O10-H30 169°; hydrogen bond N6-H···O3 1.96 Å	0.014
3	H24-N1-C2-O3 170°; N1-C2-C4-C5 -42°; C4-C5-N6-H26 -160°; C7-C8-C9-O10 -25°; C8-C9-O10-H30 -65°	0.054
4	H24-N1-C2-O3 8°; N1-C2-C4-C5 -42°; C4-C5-N6-H26 -161°; C7-C8-C9-O10 -4°; C8-C9-O10-H30 171°	0.056
5	H24-N1-C2-O3 6°; N1-C2-C4-C5 -135°; C4-C5-N6-H26 -27°; C7-C8-C9-O10 -124°; C8-C9-O10-H30 -162°; hydrogen bond N6-H···O3 1.97 Å; hydrogen bond O10-H···N12 2.12 Å	0.087

CS(=O)(=O)/C=C/OCc1ccc(C(F)(F)F)cc1:

conformer	shape	energy above the lowest (eV)
1	C1-S2-C5-C6 -111°; C5-C6-O7-C8 2°; C6-O7-C8-C9 -72°; O7-C8-C9-C10 148°; C11-C12-C13-F14 27°	0.000
2	C1-S2-C5-C6 -108°; C5-C6-O7-C8 3°; C6-O7-C8-C9 -71°; O7-C8-C9-C10 147°; C11-C12-C13-F14 -96°	0.001
3	C1-S2-C5-C6 -111°; C5-C6-O7-C8 2°; C6-O7-C8-C9 -72°; O7-C8-C9-C10 -34°; C11-C12-C13-F14 31°	0.002
4	C1-S2-C5-C6 110°; C5-C6-O7-C8 -1°; C6-O7-C8-C9 -179°; O7-C8-C9-C10 85°; C11-C12-C13-F14 -96°	0.035
5	C1-S2-C5-C6 -111°; C5-C6-O7-C8 -177°; C6-O7-C8-C9 68°; O7-C8-C9-C10 56°; C11-C12-C13-F14 -159°	0.069

CS(=O)(=O)/C=C\OCc1ccc(C(F)(F)F)cc1:

conformer	shape	energy above the lowest (eV)
1	C1-S2-C5-C6 -66°; C5-C6-O7-C8 -158°; C6-O7-C8-C9 69°; O7-C8-C9-C10 27°; C11-C12-C13-F14 9°	0.000
2	C1-S2-C5-C6 -65°; C5-C6-O7-C8 -158°; C6-O7-C8-C9 69°; O7-C8-C9-C10 29°; C11-C12-C13-F14 43°	0.000
3	C1-S2-C5-C6 -67°; C5-C6-O7-C8 -157°; C6-O7-C8-C9 165°; O7-C8-C9-C10 144°; C11-C12-C13-F14 137°	0.059
4	C1-S2-C5-C6 66°; C5-C6-O7-C8 154°; C6-O7-C8-C9 -166°; O7-C8-C9-C10 42°; C11-C12-C13-F14 175°	0.060
5	C1-S2-C5-C6 68°; C5-C6-O7-C8 157°; C6-O7-C8-C9 -164°; O7-C8-C9-C10 -144°; C11-C12-C13-F14 -85°	0.060